# Computed conformers (isolated molecules, atoms numbered as in the SMILES, hydrogens last, ±0.4 kJ/mol)

## CC#C[C@H]1N[C@H]1c1ccccc1

conformer: shape, energy above the lowest (kJ/mol)
- 1: N5-C6-C7-C8 -171°, 0.0
- 2: N5-C6-C7-C8 145°, 3.1

## CC(=O)[C@H]1N[C@H]1C(C)(C)C

- 1: C1-C2-C4-N5 28°; N5-C6-C7-C8 157°, 0.0
- 2: C1-C2-C4-N5 180°; N5-C6-C7-C8 -77°, 2.6
- 3: C1-C2-C4-N5 -164°; N5-C6-C7-C8 168°, 10.4
- 4: C1-C2-C4-N5 28°; N5-C6-C7-C8 -84°, 15.4

## CC(=O)[C@H]1N[C@@H]1C(C)=O

- 1: C1-C2-C4-N5 168°; N5-C6-C7-C8 -12°; hydrogen bond N5-H···O3 2.27 Å, 0.0
- 2: C1-C2-C4-N5 165°; N5-C6-C7-C8 -25°; hydrogen bond N5-H···O3 2.27 Å, 0.8
- 3: C1-C2-C4-N5 125°; N5-C6-C7-C8 164°; hydrogen bond N5-H···O9 2.28 Å, 7.1

## CC(=O)[C@@H]1N[C@@H]1C(C)=O

- 1: C1-C2-C4-N5 -20°; N5-C6-C7-C8 173°; hydrogen bond N5-H···O9 2.29 Å, 0.0
- 2: C1-C2-C4-N5 -12°; N5-C6-C7-C8 178°, 9.5

## CC(=O)[C@H]1N[C@H]1C1CCC1

- 1: C1-C2-C4-N5 171°; N5-C6-C7-C8 167°, 0.0
- 2: C1-C2-C4-N5 173°; N5-C6-C7-C8 6°, 9.4
- 3: C1-C2-C4-N5 174°; N5-C6-C7-C8 -87°, 9.5
- 4: C1-C2-C4-N5 9°; N5-C6-C7-C8 -95°, 11.5

## CC(=O)[C@H]1N[C@@H]1C1CCC1

- 1: C1-C2-C4-N5 165°; N5-C6-C7-C8 68°; hydrogen bond N5-H···O3 2.28 Å, 0.0
- 2: C1-C2-C4-N5 165°; N5-C6-C7-C8 -163°; hydrogen bond N5-H···O3 2.28 Å, 2.7
- 3: C1-C2-C4-N5 164°; N5-C6-C7-C8 -24°; hydrogen bond N5-H···O3 2.28 Å, 4.2
- 4: C1-C2-C4-N5 165°; N5-C6-C7-C8 -35°; hydrogen bond N5-H···O3 2.28 Å, 5.1
- 5: C1-C2-C4-N5 164°; N5-C6-C7-C8 93°; hydrogen bond N5-H···O3 2.29 Å, 5.8